# Tautomeric equilibria, computed (isolated molecules, 298.15 K, from a machine-learned potential, ±0.4 kcal/mol)

tautomer A,tautomer B,ΔH (A to B) (kcal/mol),ΔG (A to B) (kcal/mol),B at equilibrium (%)
COCC#CC[N+](=O)[O-],COCC#CC=[N+]([O-])O,7.3,7.5,<1
CP(C)CC#CC(N)=O,CP(C)CC#CC(=N)O,11.2,12.2,<1